Calculated electron affinities of radicals (gas phase, 298.15 K, ±0.018 eV):

radical	anion	electron affinity (eV)
N=CCC[O]	N=CCC[O-]	2.291
N=C[CH]C(=O)O	N=C[CH-]C(=O)O	2.618
N=CCC([O])=O	N=CCC(=O)[O-]	3.778